Bond dissociation enthalpy by substituent (calculated, isolated molecules, 298.15 K, ±0.5 kcal/mol)

substituent: molecule, product, bond dissociation enthalpy (kcal/mol)
H: CC(=O)OCC=N, CC(=O)O[CH]C=N + [H], 86.5
2-furyl: CC(=O)OCC(=N)c1ccco1, CC(=O)O[CH]C(=N)c1ccco1 + [H], 88.1
4-chlorophenyl: CC(=O)OCC(=N)c1ccc(Cl)cc1, CC(=O)O[CH]C(=N)c1ccc(Cl)cc1 + [H], 88.3
aminomethyl: CC(=O)OCC(=N)CN, CC(=O)O[CH]C(=N)CN + [H], 88.5
vinyl: C=CC(=N)COC(C)=O, C=CC(=N)[CH]OC(C)=O + [H], 88.6
isopropenyl: C=C(C)C(=N)COC(C)=O, C=C(C)C(=N)[CH]OC(C)=O + [H], 88.9
hydroxy: CC(=O)OCC(=N)O, CC(=O)O[CH]C(=N)O + [H], 91.2